Calculated reaction energies (isolated molecules, 298.15 K, machine-learned potential, ±0.6 kcal/mol)

reaction	ΔH (kcal/mol)	Gibbs energy of reaction (kcal/mol)
CC(C)(C)C1(C)CO1 + C (methane) = CC (ethane) + CC(C)C1(C)CO1	3.7	2.0
COC(=O)CC(C)CC(C)=O + C (methane) = CCC(=O)OC + CCCC(C)=O	5.4	1.8